## Calculated bond dissociation enthalpies (isolated molecules, 298.15 K, from a machine-learned potential, ±0.5 kcal/mol)

### CN(C)c1nc(N)cc(S(C)(=O)=O)n1

bond: radicals formed; bond dissociation enthalpy (kcal/mol)
C-H: CN(C)c1nc(N)[c]c(S(C)(=O)=O)n1 + [H]; 118.0
C-N: CN(C)c1n[c]cc(S(C)(=O)=O)n1 + [NH2]; 108.1
C-H: [CH2]S(=O)(=O)c1cc(N)nc(N(C)C)n1 + [H]; 104.7
C-N: C[N]C + CS(=O)(=O)c1cc(N)n[c]n1; 104.3
N-H: CN(C)c1nc([NH])cc(S(C)(=O)=O)n1 + [H]; 102.8
C-H: [CH2]N(C)c1nc(N)cc(S(C)(=O)=O)n1 + [H]; 91.4
C-N: [CH3] + C[N]c1nc(N)cc(S(C)(=O)=O)n1; 84.2
C-S: CN(C)c1n[c]cc(N)n1 + C[S](=O)=O; 76.6
C-S: CN(C)c1nc(N)cc([S](=O)=O)n1 + [CH3]; 72.6

### O=C(CCO)SCc1cccs1

C-H: O=C(CCO)SCc1cc[c]s1 + [H]; 117.7
C-H: O=C(CCO)SCc1[c]ccs1 + [H]; 116.5
C-H: O=C(CCO)SCc1c[c]cs1 + [H]; 115.5
O-H: [O]CCC(=O)SCc1cccs1 + [H]; 107.4
C-C: [CH2]SC(=O)CCO + [c]1cccs1; 102.1
C-O: [CH2]CC(=O)SCc1cccs1 + [OH]; 96.0
C-H: O=C(C[CH]O)SCc1cccs1 + [H]; 94.5
C-H: O=C([CH]CO)SCc1cccs1 + [H]; 94.4
C-H: O=C(CCO)S[CH]c1cccs1 + [H]; 85.7
C-C: O=[C]SCc1cccs1 + [CH2]CO; 85.4
C-C: [CH2]C(=O)SCc1cccs1 + [CH2]O; 83.5
C-S: O=[C]CCO + [S]Cc1cccs1; 77.9
C-S: O=C([S])CCO + [CH2]c1cccs1; 63.0

### CSCC(=O)C=CCF

C-H: CSCC(=O)[C]=CCF + [H]; 110.4
C-H: CSCC(=O)C=[C]CF + [H]; 110.4
C-C: [CH]=CC(=O)CSC + [CH2]F; 102.8
C-C: CSC[C]=O + [CH]=CCF; 97.8
C-H: [CH2]SCC(=O)C=CCF + [H]; 94.6
C-F: [CH2]C=CC(=O)CSC + [F]; 94.0
C-H: CS[CH]C(=O)C=CCF + [H]; 85.3
C-H: CSCC(=O)C=C[CH]F + [H]; 80.8
C-C: [CH2]SC + O=[C]C=CCF; 76.7
C-S: [CH3] + O=C(C=CCF)C[S]; 75.3
C-S: C[S] + [CH2]C(=O)C=CCF; 67.2

### COC(=O)COC(=O)C(C)O

O-H: COC(=O)COC(=O)C(C)[O] + [H]; 109.9
C-H: [CH2]C(O)C(=O)OCC(=O)OC + [H]; 103.2
C-O: COC(=O)C[O] + CC(O)[C]=O; 103.1
C-O: C[O] + CC(O)C(=O)OC[C]=O; 100.9
C-H: [CH2]OC(=O)COC(=O)C(C)O + [H]; 100.1
C-H: COC(=O)[CH]OC(=O)C(C)O + [H]; 94.2
C-C: COC(=O)CO[C]=O + C[CH]O; 91.9
C-C: CO[C]=O + [CH2]OC(=O)C(C)O; 91.6
C-O: [CH3] + CC(O)C(=O)OCC([O])=O; 90.4
C-O: C[CH]C(=O)OCC(=O)OC + [OH]; 89.6
C-O: [CH2]C(=O)OC + CC(O)C([O])=O; 85.6
C-H: COC(=O)COC(=O)[C](C)O + [H]; 82.3
C-C: COC(=O)COC(=O)[CH]O + [CH3]; 76.7

### CC(C)CS(=O)(=O)NCF

C-F: [CH2]NS(=O)(=O)CC(C)C + [F]; 112.7
N-H: CC(C)CS(=O)(=O)[N]CF + [H]; 105.0
C-H: [CH2]C(C)CS(=O)(=O)NCF + [H]; 102.2
C-H: CC(C)CS(=O)(=O)N[CH]F + [H]; 100.6
C-H: CC(C)[CH]S(=O)(=O)NCF + [H]; 99.3
C-N: CC(C)CS([NH])(=O)=O + [CH2]F; 95.1
C-H: C[C](C)CS(=O)(=O)NCF + [H]; 94.7
C-C: C[CH]C + [CH2]S(=O)(=O)NCF; 90.6
C-C: [CH3] + C[CH]CS(=O)(=O)NCF; 86.3
C-S: [CH2]C(C)C + O=[S](=O)NCF; 76.3
N-S: CC(C)C[S](=O)=O + [NH]CF; 74.3

### CCC(CN)Cc1ccc(F)cc1

C-F: CCC(CN)Cc1cc[c]cc1 + [F]; 126.7
C-H: CCC(CN)Cc1c[c]c(F)cc1 + [H]; 114.8
C-H: CCC(CN)Cc1[c]cc(F)cc1 + [H]; 113.4
C-C: [CH2]C(CC)CN + Fc1cc[c]cc1; 104.2
C-H: [CH2]CC(CN)Cc1ccc(F)cc1 + [H]; 100.7
N-H: CCC(C[NH])Cc1ccc(F)cc1 + [H]; 99.2
C-H: C[CH]C(CN)Cc1ccc(F)cc1 + [H]; 98.1
C-H: CC[C](CN)Cc1ccc(F)cc1 + [H]; 97.2
C-H: CCC([CH]N)Cc1ccc(F)cc1 + [H]; 92.0
C-H: CCC([CH]c1ccc(F)cc1)CN + [H]; 88.9
C-C: [CH3] + [CH2]C(CN)Cc1ccc(F)cc1; 88.7
C-C: [CH2]C + NC[CH]Cc1ccc(F)cc1; 87.7
C-N: [CH2]C(CC)Cc1ccc(F)cc1 + [NH2]; 86.1
C-C: CC[CH]Cc1ccc(F)cc1 + [CH2]N; 81.6
C-C: CC[CH]CN + [CH2]c1ccc(F)cc1; 77.0

### NCSC(=O)Cc1ccncc1

C-H: NCSC(=O)Cc1[c]cncc1 + [H]; 113.5
C-H: NCSC(=O)Cc1c[c]ncc1 + [H]; 107.3
N-H: [NH]CSC(=O)Cc1ccncc1 + [H]; 102.8
C-C: [CH2]C(=O)SCN + [c]1ccncc1; 96.9
C-H: N[CH]SC(=O)Cc1ccncc1 + [H]; 91.6
C-H: NCSC(=O)[CH]c1ccncc1 + [H]; 85.2
C-N: [NH2] + [CH2]SC(=O)Cc1ccncc1; 82.9
C-S: NC[S] + O=[C]Cc1ccncc1; 77.6
C-S: [CH2]N + O=C([S])Cc1ccncc1; 73.8
C-C: NCS[C]=O + [CH2]c1ccncc1; 71.2

### CC(C)N1CC(S(C)(=O)=O)CC1=O

C-H: [CH2]S(=O)(=O)C1CC(=O)N(C(C)C)C1 + [H]; 104.4
C-H: [CH2]C(C)N1CC(S(C)(=O)=O)CC1=O + [H]; 102.3
C-H: CC(C)N1C[C](S(C)(=O)=O)CC1=O + [H]; 98.3
C-N: C[CH]C + CS(=O)(=O)C1C[N]C(=O)C1; 95.4
C-H: C[C](C)N1CC(S(C)(=O)=O)CC1=O + [H]; 95.2
C-H: CC(C)N1CC(S(C)(=O)=O)[CH]C1=O + [H]; 94.8
C-H: CC(C)N1[CH]C(S(C)(=O)=O)CC1=O + [H]; 90.5
C-C: [CH3] + C[CH]N1CC(S(C)(=O)=O)CC1=O; 83.4
C-S: CC(C)N1CC([S](=O)=O)CC1=O + [CH3]; 72.3
C-S: CC(C)N1C[CH]CC1=O + C[S](=O)=O; 70.1